# Enthalpies of homolysis (computed, gas phase, 298.15 K, ±0.02 eV)

## C#Cc1cc(N)no1

bond	radicals formed	enthalpy of homolysis (eV)
C-C	[C]#C + Nc1c[c]on1	6.225
C-N	C#Cc1c[c]no1 + [NH2] (amino radical)	4.779
C-H	[C]#Cc1cc(N)no1 + [H] (hydrogen atom)	5.673
C-H	C#Cc1[c]c(N)no1 + [H] (hydrogen atom)	5.276
N-H	C#Cc1cc([NH])no1 + [H] (hydrogen atom)	4.109

## C#Cc1cc(S)no1

bond	radicals formed	enthalpy of homolysis (eV)
C-C	[C]#C + Sc1c[c]on1	6.236
C-S	C#Cc1c[c]no1 + [SH] (sulfanyl radical)	3.987
C-H	[C]#Cc1cc(S)no1 + [H] (hydrogen atom)	5.714
C-H	C#Cc1[c]c(S)no1 + [H] (hydrogen atom)	5.307
S-H	C#Cc1cc([S])no1 + [H] (hydrogen atom)	3.669

## C=Cc1cc(Br)no1

bond	radicals formed	enthalpy of homolysis (eV)
C-C	[CH]=C (vinyl radical) + Brc1c[c]on1	5.406
C-Br	C=Cc1c[c]no1 + [Br] (bromine atom)	3.610
C-H	[CH]=Cc1cc(Br)no1 + [H] (hydrogen atom)	4.890
C-H	C=[C]c1cc(Br)no1 + [H] (hydrogen atom)	4.594
C-H	C=Cc1[c]c(Br)no1 + [H] (hydrogen atom)	5.313